Reaction enthalpies from bond strengths (computed, isolated molecules, 298.15 K, bond dissociation enthalpies in kcal/mol, ±0.5 kcal/mol)

BrC=CC1CO1 + Cl -> ClC=CC1CO1 + Br; broken C-Br in BrC=CC1CO1 81.0, Cl-H in Cl 103.0; formed C-Cl in ClC=CC1CO1 95.7, Br-H in Br 87.2; ΔH 184.0 - 182.9 = 1.1 kcal/mol

BrC=Cc1ccccc1 + OO -> O + OC(Br)=Cc1ccccc1; broken H-C in BrC=Cc1ccccc1 108.3, O-O in OO 50.1; formed H-O in O 118.6, C-O in OC(Br)=Cc1ccccc1 106.8; ΔH 158.4 - 225.4 = -67.0 kcal/mol

BrC=Cc1cccs1 + Br -> BrC=CBr + c1ccsc1; broken C-C in BrC=Cc1cccs1 121.1, Br-H in Br 87.2; formed C-Br in BrC=CBr 77.8, C-H in c1ccsc1 117.9; ΔH 208.3 - 195.7 = 12.6 kcal/mol